Calculated positions (Å) and forces (kcal/mol/Å, ±0.2), distorted molecules. Atoms in the order of the SMILES, hydrogens last

CS(=O)(=O)[C@@H]1CC[C@H]([C@H]2CO2)C1=O

Energy above the relaxed shape: 23.6 kcal/mol

Positions:
C1 0.233 -3.136 0.030
S2 1.148 -1.684 -0.367
O3 1.460 -0.993 0.853
O4 2.202 -2.040 -1.270
C5 -0.025 -0.673 -1.271
C6 0.665 0.600 -1.774
C7 0.463 1.628 -0.650
C8 -0.926 1.319 -0.095
C9 -1.196 1.699 1.339
C10 -0.194 1.544 2.388
O11 -0.490 2.834 1.833
C12 -1.115 -0.173 -0.320
O13 -1.980 -0.862 0.160
H14 -0.661 -2.854 0.579
H15 -0.011 -3.659 -0.890
H16 1.101 -3.917 0.829
H17 -0.436 -1.310 -2.054
H18 1.711 0.432 -2.018
H19 0.158 0.924 -2.683
H20 1.219 1.485 0.118
H21 0.540 2.650 -1.010
H22 -1.678 1.805 -0.728
H23 -2.239 1.658 1.632
H24 -0.527 1.405 3.408
H25 0.781 1.143 2.145

Forces:
C1 55.3 -49.0 49.9
S2 6.6 -5.6 5.1
O3 -0.2 1.4 -0.5
O4 -1.1 1.0 -0.3
C5 -0.9 -0.8 -0.6
C6 -0.1 -0.1 0.0
C7 0.3 0.2 0.0
C8 0.1 0.1 -0.1
C9 -0.6 -0.1 0.5
C10 0.8 -0.7 -0.3
O11 -0.2 0.3 -0.1
C12 0.0 0.8 0.0
O13 -0.2 -0.7 0.2
H14 2.3 -3.0 4.3
H15 3.5 -4.0 2.6
H16 -65.1 60.0 -60.7
H17 -0.2 0.2 -0.1
H18 0.1 0.0 -0.2
H19 0.1 -0.1 0.2
H20 0.0 -0.2 0.0
H21 -0.1 -0.2 0.1
H22 -0.1 0.0 -0.1
H23 0.4 0.1 -0.2
H24 0.1 0.0 0.0
H25 -0.7 0.4 0.3

Bond to hydrogen, length, relaxed length, force on H away from its neighbour:
C1–H14 1.086 1.086 -0.5
C1–H15 1.086 1.086 -1.1
C1–H16 1.415 1.088 -107.3
C5–H17 1.090 1.090 0.0
C6–H18 1.087 1.087 0.1
C6–H19 1.090 1.090 -0.2
C7–H20 1.087 1.087 0.0
C7–H21 1.086 1.086 -0.2
C8–H22 1.097 1.097 0.1
C9–H23 1.084 1.084 -0.4
C10–H24 1.082 1.082 0.0
C10–H25 1.082 1.082 -0.8

CC(C)(C)C1=C[C@@H]1Oc1ccccc1

Energy above the relaxed shape: 17.8 kcal/mol

Positions:
C1 1.068 -0.095 1.649
C2 1.945 -0.519 0.537
C3 1.712 -1.976 0.171
C4 3.424 -0.251 0.864
C5 1.637 0.256 -0.665
C6 1.957 1.141 -1.602
C7 0.566 0.641 -1.659
O8 -0.467 1.539 -1.241
C9 -1.652 0.985 -0.794
C10 -1.842 -0.429 -0.701
C11 -3.084 -0.812 -0.245
C12 -4.110 0.087 0.121
C13 -3.807 1.417 -0.002
C14 -2.649 1.872 -0.425
H15 0.020 -0.240 1.430
H16 1.190 0.981 1.939
H17 1.289 -0.673 2.559
H18 0.710 -2.193 -0.016
H19 2.007 -2.617 1.097
H20 2.376 -2.329 -0.612
H21 4.092 -0.584 0.079
H22 3.611 0.781 1.051
H23 3.696 -0.789 1.754
H24 2.615 1.826 -1.988
H25 0.191 0.021 -2.433
H26 -1.116 -1.118 -0.925
H27 -3.256 -1.885 -0.189
H28 -5.082 -0.310 0.433
H29 -4.633 2.141 0.230
H30 -2.477 2.983 -0.527

Forces:
C1 -12.2 24.4 45.1
C2 33.0 -0.8 -25.7
C3 55.3 -30.2 62.3
C4 -8.3 -19.7 1.1
C5 -14.5 36.9 -49.7
C6 -44.5 -50.0 41.7
C7 9.4 12.0 27.1
O8 -9.4 -0.1 6.6
C9 42.0 -27.1 -12.2
C10 -37.0 81.6 13.1
C11 -25.9 -22.0 9.5
C12 17.6 -44.7 -9.1
C13 -115.0 16.3 36.1
C14 73.6 62.6 -31.3
H15 -7.4 -1.5 -4.0
H16 0.7 -19.4 -10.7
H17 0.0 0.7 -6.0
H18 -37.0 -6.0 -13.0
H19 -12.0 22.0 -31.6
H20 -3.5 3.9 -7.0
H21 -0.5 -1.2 -7.0
H22 -0.4 19.9 1.1
H23 3.0 -7.3 11.5
H24 31.5 30.5 -18.8
H25 -1.9 -16.0 -15.3
H26 34.5 -29.6 -13.1
H27 -4.2 4.1 2.6
H28 11.0 9.5 -2.0
H29 22.6 -14.3 -3.3
H30 -0.5 -34.7 2.1

Bond to hydrogen, length, relaxed length, force on H away from its neighbour:
C1–H15 1.080 1.090 8.2
C1–H16 1.121 1.089 -21.3
C1–H17 1.100 1.091 -5.3
C3–H18 1.042 1.089 39.2
C3–H19 1.164 1.090 -40.3
C3–H20 1.086 1.090 1.6
C4–H21 1.083 1.090 5.1
C4–H22 1.065 1.090 19.4
C4–H23 1.075 1.092 13.9
C6–H24 1.025 1.074 47.7
C7–H25 1.060 1.086 21.2
C10–H26 1.026 1.079 47.2
C11–H27 1.088 1.081 -3.2
C12–H28 1.095 1.080 -13.8
C13–H29 1.123 1.081 -26.5
C14–H30 1.129 1.079 -34.4

CO/C=C\[C@@H]1C[C@@H]1c1ccc(N)cc1

Energy above the relaxed shape: 25.0 kcal/mol

Positions:
C1 -0.655 -2.736 4.027
O2 -1.083 -2.112 2.896
C3 -0.065 -2.003 1.936
C4 -0.335 -1.519 0.712
C5 -1.619 -1.035 0.222
C6 -1.867 -1.239 -1.278
C7 -1.635 0.171 -0.647
C8 -0.414 0.910 -1.100
C9 0.154 0.823 -2.309
C10 1.231 1.609 -2.665
C11 1.942 2.411 -1.690
N12 3.119 3.057 -1.994
C13 1.328 2.450 -0.434
C14 0.190 1.717 -0.150
H15 -1.538 -2.731 4.680
H16 0.155 -2.292 4.534
H17 -0.504 -3.847 3.783
H18 0.912 -2.244 2.342
H19 0.576 -1.381 -0.013
H20 -2.415 -1.183 0.916
H21 -1.119 -1.643 -1.835
H22 -2.896 -1.504 -1.549
H23 -2.538 0.760 -0.596
H24 -0.385 0.299 -3.085
H25 1.708 1.537 -3.603
H26 3.150 3.313 -2.993
H27 3.270 3.846 -1.436
H28 1.822 3.129 0.354
H29 -0.170 1.739 0.930

Forces:
C1 -47.8 -77.0 15.3
O2 16.0 31.0 -54.3
C3 -26.7 11.0 6.4
C4 66.0 2.6 -15.2
C5 16.3 -16.8 -8.9
C6 -70.6 46.4 57.8
C7 -6.8 -20.2 -48.0
C8 -27.3 -4.9 77.7
C9 -2.5 10.2 -60.3
C10 46.2 22.2 42.6
C11 -61.8 -39.8 -17.3
N12 0.6 -12.2 -46.7
C13 37.0 37.3 26.9
C14 5.2 10.8 47.7
H15 9.5 1.1 4.1
H16 28.2 12.6 8.6
H17 9.4 31.1 14.1
H18 0.5 -1.9 -10.3
H19 -40.7 -8.7 35.9
H20 -12.9 1.1 2.4
H21 46.3 -23.9 -31.0
H22 13.8 3.8 0.0
H23 -1.1 3.2 2.8
H24 5.3 -8.2 -2.2
H25 2.0 -4.1 -26.6
H26 4.3 -5.1 22.7
H27 8.0 27.7 19.2
H28 -21.3 -28.7 -24.7
H29 5.0 -0.5 -38.6

Bond to hydrogen, length, relaxed length, force on H away from its neighbour:
C1–H15 1.098 1.085 -5.2
C1–H16 1.054 1.092 31.1
C1–H17 1.147 1.092 -31.9
C3–H18 1.085 1.084 -3.0
C4–H19 1.172 1.082 -54.8
C5–H20 1.066 1.081 11.0
C6–H21 1.016 1.081 60.6
C6–H22 1.097 1.079 -13.9
C7–H23 1.079 1.083 2.8
C9–H24 1.080 1.082 2.9
C10–H25 1.055 1.082 24.8
N12–H26 1.032 1.007 -23.1
N12–H27 0.978 1.007 34.5
C13–H28 1.152 1.082 -43.0
C14–H29 1.139 1.082 -38.2